## Geometry and vibrations, calculated (isolated molecules, Å, at the energy minimum)

### C=C/C=C/C=C\C=C\[Si](C)(C)C, C11H18Si

30
C=C/C=C/C=C\C=C\[Si](C)(C)C C11H18Si
H -0.894 -4.111 2.936
H -0.375 1.320 -1.723
H -1.114 -2.449 -0.268
C 0.396 -0.488 1.857
H -0.646 -2.705 3.970
C 0.197 1.797 0.945
H -1.170 3.667 -5.734
H 0.051 3.738 0.179
H -0.843 1.950 -4.033
H 2.792 -2.685 1.415
C -0.885 -3.020 2.953
C -0.127 -2.833 -0.006
C -0.778 2.999 -3.767
C -0.304 2.361 -1.433
Si 0.356 -2.344 1.730
H 2.042 -4.118 2.123
H -0.423 4.351 -2.108
H -0.898 4.986 -4.469
H 0.416 2.186 1.933
H 0.629 -0.026 2.816
C -0.490 3.303 -2.381
C -0.959 3.933 -4.710
H -1.892 -2.671 2.725
C -0.011 2.682 -0.056
H -0.158 -3.920 -0.100
H -0.078 -0.063 -0.145
H 2.374 -2.707 3.127
H 0.588 -2.459 -0.741
C 2.048 -3.027 2.136
C 0.157 0.352 0.830

Harmonic vibrations (cm^-1): 20, 44, 70, 75, 111, 139, 152, 165, 174, 175, 177, 197, 205, 219, 228, 294, 299, 339, 430, 458, 483, 610, 652, 655, 676, 701, 702, 745, 754, 786, 793, 852, 864, 865, 883, 890, 918, 956, 964, 989, 1021, 1032, 1033, 1148, 1188, 1226, 1270, 1286, 1287, 1288, 1294, 1315, 1320, 1355, 1425, 1458, 1460, 1461, 1462, 1470, 1470, 1479, 1589, 1638, 1660, 1675, 3026, 3026, 3026, 3091, 3107, 3108, 3110, 3111, 3113, 3114, 3141, 3143, 3148, 3152, 3157, 3164, 3172, 3245
Zero-point energy: 665.0 kJ/mol
Entropy at 298.15 K (vibrations below 60 cm^-1 counted as 60): 539.7 J/(mol K)
Rotational constants (GHz): 1.695, 0.238, 0.223

### CC(=O)N[C@@H]1CCN(Cl)C(=O)C1, C7H11ClN2O2

23
CC(=O)N[C@@H]1CCN(Cl)C(=O)C1 C7H11ClN2O2
Cl 0.314 -3.729 -0.788
H 0.413 -1.010 -1.645
C 1.654 -0.004 -0.197
O -0.719 -2.805 1.669
H -2.647 2.968 -0.582
O 0.105 2.642 -0.814
C 0.352 -0.670 1.793
N -0.673 0.744 0.120
C 0.033 -2.010 1.152
H -0.469 -0.448 2.473
H 2.574 -0.201 0.356
H -1.487 0.199 0.341
C -2.213 2.142 -1.142
H -2.137 2.447 -2.181
C -0.826 1.882 -0.612
H 1.251 -0.804 2.394
C 0.583 0.445 0.790
H 2.040 -1.677 -1.499
H 1.850 0.787 -0.917
H -2.868 1.277 -1.062
N 0.737 -2.276 -0.007
C 1.212 -1.248 -0.939
H 0.921 1.349 1.298

Harmonic vibrations (cm^-1): 34, 43, 64, 66, 113, 175, 201, 242, 262, 325, 354, 376, 400, 452, 492, 548, 592, 633, 649, 654, 745, 857, 879, 910, 970, 996, 1014, 1030, 1045, 1060, 1113, 1132, 1168, 1185, 1259, 1262, 1286, 1323, 1338, 1366, 1378, 1398, 1409, 1436, 1472, 1479, 1494, 1496, 1526, 1544, 1747, 1756, 3039, 3058, 3058, 3066, 3077, 3113, 3125, 3128, 3139, 3157, 3635
Zero-point energy: 486.6 kJ/mol
Entropy at 298.15 K (vibrations below 60 cm^-1 counted as 60): 466.3 J/(mol K)
Rotational constants (GHz): 1.453, 0.465, 0.452

### C(=N/C1C[C@@H]2Cc3ccccc3C[C@H]2C1)/c1ccc[nH]1, C18H20N2

40
C(=N/C1C[C@@H]2Cc3ccccc3C[C@H]2C1)/c1ccc[nH]1 C18H20N2
C 0.309 4.282 -1.034
H 0.264 -2.363 1.309
C 0.316 0.797 0.426
H -0.954 2.552 0.554
C 1.295 0.184 -0.569
H 3.077 0.788 -1.637
C 2.490 4.766 -1.909
H -4.308 -5.385 2.316
C 1.200 5.184 -1.596
H -1.600 -2.199 2.132
C 2.453 1.128 -0.808
H 3.094 1.140 0.081
H 3.867 3.126 -1.897
N -0.400 -2.325 -0.692
H -1.035 1.685 -0.969
C 1.588 -1.168 0.059
C -0.593 -0.371 0.831
C 2.864 3.455 -1.654
C -3.579 -4.685 1.949
C -3.049 -4.609 0.643
C -2.988 -3.680 2.682
C -2.135 -3.568 0.611
H 3.197 5.456 -2.348
H 0.758 0.016 -1.509
H -3.288 -5.242 -0.194
C 1.974 2.538 -1.086
H -0.695 4.604 -0.786
C -1.379 -3.135 -0.553
C 0.194 -1.668 0.466
H -1.532 -0.350 0.275
H 0.893 6.202 -1.788
N -2.114 -3.019 1.872
H 0.899 1.115 1.299
H 2.212 -1.030 0.947
H -0.838 -0.322 1.895
C 0.675 2.958 -0.774
H 2.077 -1.878 -0.606
H -1.732 -3.608 -1.467
C -0.351 2.014 -0.180
H -3.122 -3.386 3.708

Harmonic vibrations (cm^-1): 20, 35, 63, 73, 84, 130, 162, 189, 228, 238, 265, 313, 327, 350, 383, 391, 443, 490, 500, 528, 540, 546, 592, 608, 626, 657, 679, 702, 722, 742, 751, 757, 778, 808, 819, 848, 866, 876, 890, 895, 899, 921, 938, 968, 970, 974, 992, 997, 1024, 1056, 1059, 1068, 1087, 1099, 1117, 1125, 1141, 1150, 1158, 1170, 1174, 1182, 1204, 1210, 1217, 1245, 1267, 1279, 1292, 1298, 1315, 1319, 1329, 1333, 1345, 1346, 1364, 1380, 1399, 1403, 1411, 1453, 1472, 1479, 1483, 1484, 1488, 1489, 1492, 1528, 1585, 1623, 1653, 1677, 2991, 3002, 3009, 3011, 3019, 3026, 3034, 3062, 3067, 3081, 3108, 3111, 3163, 3166, 3188, 3203, 3247, 3259, 3276, 3688
Zero-point energy: 901.7 kJ/mol
Entropy at 298.15 K (vibrations below 60 cm^-1 counted as 60): 534.1 J/(mol K)
Rotational constants (GHz): 1.177, 0.136, 0.129

### C(=N/[C@@H]1C[C@H]2Cc3ccccc3C[C@H]2C1)/c1ccc[nH]1, C18H20N2

40
C(=N/[C@@H]1C[C@H]2Cc3ccccc3C[C@H]2C1)/c1ccc[nH]1 C18H20N2
H -0.789 -1.272 1.232
C 2.228 2.102 0.690
H 1.187 -4.181 0.382
C -1.164 4.381 -0.612
C 1.136 1.568 -1.779
N -1.186 -5.081 0.210
C -0.897 -3.734 0.210
H 0.206 0.857 1.769
C 0.490 -3.342 0.424
H 2.859 0.050 0.581
C 0.914 0.069 1.495
H 2.118 1.901 -2.130
N 1.016 -2.202 0.653
C -0.614 4.650 0.636
H 3.099 2.382 0.090
H -0.287 -1.122 -1.399
H -2.926 -6.276 -0.055
H 2.486 2.293 1.733
H -0.824 0.346 -0.570
H 0.915 4.126 2.053
H 0.541 1.341 -2.665
H -1.044 5.416 1.265
C -2.090 -3.076 -0.053
H -0.512 -5.802 0.390
H -1.042 3.170 -2.383
H -2.024 4.938 -0.957
C 0.498 2.667 -0.981
C 1.054 2.939 0.275
C -3.100 -4.054 -0.200
C -0.610 3.387 -1.414
H -2.218 -2.014 -0.158
C -2.510 -5.285 -0.026
C 0.161 -1.027 0.751
H 1.386 -0.301 2.404
C 0.490 3.925 1.077
H -4.140 -3.880 -0.414
C -0.022 -0.395 -0.632
C 1.931 0.612 0.480
H 1.968 -0.384 -1.449
C 1.314 0.309 -0.920

Harmonic vibrations (cm^-1): 29, 32, 50, 80, 110, 127, 137, 191, 225, 268, 299, 334, 345, 374, 385, 426, 482, 495, 503, 507, 527, 560, 609, 622, 628, 678, 684, 725, 740, 754, 764, 767, 773, 806, 822, 836, 863, 887, 888, 896, 897, 926, 935, 953, 961, 970, 982, 996, 999, 1035, 1046, 1052, 1061, 1068, 1102, 1112, 1124, 1138, 1141, 1172, 1185, 1201, 1209, 1220, 1230, 1241, 1243, 1256, 1259, 1297, 1305, 1326, 1334, 1337, 1342, 1346, 1363, 1377, 1384, 1392, 1417, 1459, 1471, 1478, 1480, 1488, 1493, 1495, 1496, 1526, 1593, 1629, 1658, 1678, 3015, 3016, 3024, 3028, 3044, 3062, 3065, 3073, 3074, 3079, 3096, 3104, 3167, 3170, 3187, 3202, 3254, 3274, 3282, 3673
Zero-point energy: 903.1 kJ/mol
Entropy at 298.15 K (vibrations below 60 cm^-1 counted as 60): 528.7 J/(mol K)
Rotational constants (GHz): 0.800, 0.168, 0.154

### C(=N/[C@H]1C[C@H]2Cc3ccccc3C[C@H]2C1)/c1ccc[nH]1, C18H20N2

40
C(=N/[C@H]1C[C@H]2Cc3ccccc3C[C@H]2C1)/c1ccc[nH]1 C18H20N2
H 3.875 -1.708 -2.094
C 1.231 -1.647 -4.214
C 0.604 -0.496 -3.746
C 1.766 0.889 0.068
N -0.710 -1.432 1.580
H -0.210 0.582 1.972
C 1.157 0.230 -2.696
H 3.713 0.109 -0.479
C 2.872 0.612 -0.959
H -4.849 0.392 5.071
H 2.118 1.670 0.744
H 0.170 2.346 -0.201
C -3.574 1.529 3.632
N -3.448 -0.665 3.869
H -3.880 2.553 3.752
H 1.496 -1.257 0.272
H 1.138 2.336 -2.382
C 1.390 -0.356 0.882
H -3.612 -1.598 4.198
H 3.247 1.565 -1.345
C -2.511 -0.337 2.913
H -1.626 0.769 -0.073
H -0.462 1.629 -2.554
H -0.321 -0.161 -4.197
C -0.623 0.345 -0.139
C 0.527 1.466 -2.122
C 2.963 -1.364 -2.565
C -4.087 0.450 4.315
C 2.412 -2.082 -3.623
C -2.585 1.039 2.748
H 2.898 -2.979 -3.979
H -0.659 -0.498 -0.834
C 0.431 1.361 -0.595
H 0.797 -2.204 -5.033
C -1.748 -1.430 2.321
C 2.346 -0.207 -2.101
C -0.091 -0.182 1.194
H -2.143 -2.416 2.573
H -2.015 1.625 2.052
H 2.004 -0.478 1.774

Harmonic vibrations (cm^-1): 22, 36, 49, 67, 108, 130, 157, 187, 224, 262, 293, 340, 351, 377, 404, 427, 484, 489, 504, 507, 537, 556, 581, 588, 618, 628, 676, 686, 738, 739, 763, 767, 786, 798, 818, 842, 886, 888, 893, 897, 910, 918, 936, 955, 960, 977, 992, 996, 1027, 1046, 1052, 1058, 1066, 1068, 1113, 1119, 1126, 1138, 1142, 1171, 1172, 1206, 1209, 1227, 1232, 1240, 1249, 1260, 1267, 1295, 1303, 1306, 1334, 1335, 1352, 1353, 1361, 1380, 1390, 1397, 1419, 1460, 1472, 1478, 1488, 1490, 1494, 1496, 1508, 1526, 1593, 1630, 1658, 1682, 3001, 3012, 3013, 3032, 3036, 3040, 3055, 3065, 3073, 3075, 3094, 3101, 3168, 3171, 3188, 3204, 3254, 3274, 3281, 3672
Zero-point energy: 902.8 kJ/mol
Entropy at 298.15 K (vibrations below 60 cm^-1 counted as 60): 529.7 J/(mol K)
Rotational constants (GHz): 0.880, 0.158, 0.155

### COC(=O)N1C[C@@H](C(C)=O)[C@](C#N)(C(=O)OC)C1, C11H14N2O5

32
COC(=O)N1C[C@@H](C(C)=O)[C@](C#N)(C(=O)OC)C1 C11H14N2O5
C 0.553 0.618 0.881
C 2.661 4.095 0.227
C -0.293 -3.421 2.938
C -1.624 -1.474 -1.397
H 1.586 0.586 1.216
C -0.532 -1.571 1.554
H 3.213 4.263 1.145
H -3.144 -0.377 -2.427
H -0.084 0.969 1.695
C -0.433 0.838 -1.337
H -1.167 1.550 -1.709
C -2.377 -1.119 -2.647
O 0.228 -2.607 1.876
N 1.990 -1.895 -0.931
H -1.693 -0.674 -3.372
H 0.424 -4.224 3.061
O 1.056 3.160 -1.636
C 1.120 -1.446 -0.316
C 1.118 2.557 -0.588
H 3.340 3.946 -0.608
H -1.268 -3.810 2.657
O -1.548 -1.250 2.113
H -0.383 -2.835 3.848
H 0.173 0.497 -2.180
H -2.827 -2.011 -3.070
O -1.485 -2.613 -1.012
H -1.885 0.048 0.039
H 2.009 4.937 0.011
C -1.064 -0.329 -0.580
N 0.406 1.438 -0.312
O 1.887 2.914 0.459
C 0.042 -0.758 0.402

Harmonic vibrations (cm^-1): 18, 38, 56, 75, 90, 97, 111, 119, 129, 138, 148, 149, 165, 177, 199, 230, 238, 278, 290, 332, 345, 383, 391, 447, 501, 538, 562, 585, 629, 694, 757, 767, 783, 807, 857, 869, 945, 968, 978, 1008, 1024, 1047, 1084, 1107, 1141, 1146, 1186, 1190, 1193, 1221, 1225, 1227, 1231, 1256, 1285, 1307, 1335, 1354, 1373, 1391, 1409, 1439, 1471, 1480, 1485, 1496, 1498, 1498, 1505, 1514, 1526, 1534, 1772, 1779, 1795, 2294, 3035, 3043, 3046, 3053, 3069, 3072, 3112, 3114, 3138, 3153, 3158, 3168, 3179, 3193
Zero-point energy: 659.4 kJ/mol
Entropy at 298.15 K (vibrations below 60 cm^-1 counted as 60): 595.9 J/(mol K)
Rotational constants (GHz): 0.634, 0.293, 0.239